Bonds broken and formed (computed, isolated molecules, 298.15 K, bond dissociation enthalpies in kcal/mol, ±0.5 kcal/mol)

COCC1CCN=N1 + F -> CF + OCC1CCN=N1: ΔH 3.7 kcal/mol
  broken: C-O in COCC1CCN=N1 84.2, F-H in F 136.3
  formed: C-F in CF 110.3, O-H in OCC1CCN=N1 106.5